Computed bond lengths and angles (isolated molecules, atoms numbered as in the SMILES, hydrogens last)

**CC(=O)Nc1cncc(OC(C)=O)c1**

| bond | length (Å) |
| --- | --- |
| C1-C2 | 1.509 |
| C2=O3 | 1.214 |
| C2-N4 | 1.372 |
| N4-C5 | 1.401 |
| C5:C6 | 1.397 |
| C6:N7 | 1.328 |
| N7:C8 | 1.333 |
| C8:C9 | 1.385 |
| C9-O10 | 1.388 |
| O10-C11 | 1.368 |
| C11-C12 | 1.497 |
| C11=O13 | 1.197 |
| C9:C14 | 1.383 |
| C14:C5 | 1.393 |

| angle | value (degrees) |
| --- | --- |
| C1-C2-O3 | 122.2 |
| C1-C2-N4 | 114.4 |
| O3-C2-N4 | 123.5 |
| C2-N4-C5 | 127.9 |
| N4-C5-C6 | 117.5 |
| N4-C5-C14 | 124.1 |
| C6-C5-C14 | 118.4 |
| C5-C6-N7 | 124.0 |
| C6-N7-C8 | 117.9 |
| N7-C8-C9 | 121.6 |
| C8-C9-O10 | 120.7 |
| C8-C9-C14 | 121.3 |
| O10-C9-C14 | 117.9 |
| C9-O10-C11 | 116.7 |

**O=[N+]([O-])C1=C[C@@H](Cc2ccccc2)C1**

| bond | length (Å) |
| --- | --- |
| O1=N2 | 1.223 |
| N2-O3 | 1.225 |
| N2-C4 | 1.440 |
| C4=C5 | 1.334 |
| C5-C6 | 1.521 |
| C6-C7 | 1.524 |
| C7-C8 | 1.504 |
| C8:C9 | 1.395 |
| C9:C10 | 1.390 |
| C10:C11 | 1.391 |
| C11:C12 | 1.390 |
| C12:C13 | 1.391 |
| C6-C14 | 1.571 |
| C14-C4 | 1.497 |
| C13:C8 | 1.395 |

| angle | value (degrees) |
| --- | --- |
| O1-N2-O3 | 125.7 |
| O1-N2-C4 | 117.7 |
| O3-N2-C4 | 116.6 |
| N2-C4-C5 | 131.4 |
| N2-C4-C14 | 131.1 |
| C5-C4-C14 | 97.5 |
| C4-C5-C6 | 91.5 |
| C5-C6-C7 | 115.6 |
| C5-C6-C14 | 87.2 |
| C7-C6-C14 | 115.6 |
| C6-C7-C8 | 111.6 |
| C7-C8-C9 | 120.7 |
| C7-C8-C13 | 120.6 |
| C9-C8-C13 | 118.7 |

**CCC/C=C\C(=O)CC=O**

| bond | length (Å) |
| --- | --- |
| C1-C2 | 1.521 |
| C2-C3 | 1.532 |
| C3-C4 | 1.494 |
| C4=C5 | 1.343 |
| C5-C6 | 1.477 |
| C6=O7 | 1.217 |
| C6-C8 | 1.518 |
| C8-C9 | 1.505 |
| C9=O10 | 1.207 |

| angle | value (degrees) |
| --- | --- |
| C1-C2-C3 | 111.6 |
| C2-C3-C4 | 111.4 |
| C3-C4-C5 | 127.2 |
| C4-C5-C6 | 125.1 |
| C5-C6-O7 | 123.9 |
| C5-C6-C8 | 115.3 |
| O7-C6-C8 | 120.8 |
| C6-C8-C9 | 112.5 |
| C8-C9-O10 | 123.0 |

**CC(=O)OCO/C=C\c1ccc([N+](=O)[O-])cc1**

| bond | length (Å) |
| --- | --- |
| C1-C2 | 1.495 |
| C2=O3 | 1.202 |
| C2-O4 | 1.359 |
| O4-C5 | 1.419 |
| C5-O6 | 1.397 |
| O6-C7 | 1.364 |
| C7=C8 | 1.339 |
| C8-C9 | 1.460 |
| C9:C10 | 1.403 |
| C10:C11 | 1.387 |
| C11:C12 | 1.386 |
| C12-N13 | 1.465 |
| N13=O14 | 1.223 |
| N13-O15 | 1.223 |
| C12:C16 | 1.386 |
| C16:C17 | 1.384 |
| C17:C9 | 1.403 |

| angle | value (degrees) |
| --- | --- |
| C1-C2-O3 | 126.0 |
| C1-C2-O4 | 110.5 |
| O3-C2-O4 | 123.5 |
| C2-O4-C5 | 116.8 |
| O4-C5-O6 | 111.2 |
| C5-O6-C7 | 116.1 |
| O6-C7-C8 | 123.2 |
| C7-C8-C9 | 129.7 |
| C8-C9-C10 | 124.0 |
| C8-C9-C17 | 117.6 |
| C10-C9-C17 | 118.3 |
| C9-C10-C11 | 120.7 |
| C10-C11-C12 | 119.1 |
| C11-C12-N13 | 119.1 |

**C=CCC#CCCl**

| bond | length (Å) |
| --- | --- |
| C1=C2 | 1.330 |
| C2-C3 | 1.506 |
| C3-C4 | 1.459 |
| C4#C5 | 1.205 |
| C5-C6 | 1.450 |
| C6-Cl7 | 1.794 |

| angle | value (degrees) |
| --- | --- |
| C1-C2-C3 | 125.4 |
| C2-C3-C4 | 113.8 |
| C3-C4-C5 | 178.2 |
| C4-C5-C6 | 179.6 |
| C5-C6-Cl7 | 111.4 |

**C[Si](C)(C)c1cccc(OP(=O)(O)O)c1**

| bond | length (Å) |
| --- | --- |
| C1-Si2 | 1.868 |
| Si2-C3 | 1.865 |
| Si2-C4 | 1.868 |
| Si2-C5 | 1.877 |
| C5:C6 | 1.401 |
| C6:C7 | 1.390 |
| C7:C8 | 1.390 |
| C8:C9 | 1.384 |
| C9-O10 | 1.398 |
| O10-P11 | 1.576 |
| P11=O12 | 1.456 |
| P11-O13 | 1.578 |
| P11-O14 | 1.575 |
| C9:C15 | 1.387 |
| C15:C5 | 1.399 |

| angle | value (degrees) |
| --- | --- |
| C1-Si2-C3 | 110.2 |
| C1-Si2-C4 | 109.5 |
| C1-Si2-C5 | 108.8 |
| C3-Si2-C4 | 110.4 |
| C3-Si2-C5 | 109.1 |
| C4-Si2-C5 | 108.7 |
| Si2-C5-C6 | 120.7 |
| Si2-C5-C15 | 121.2 |
| C6-C5-C15 | 118.1 |
| C5-C6-C7 | 121.3 |
| C6-C7-C8 | 120.2 |
| C7-C8-C9 | 118.5 |
| C8-C9-O10 | 117.4 |
| C8-C9-C15 | 122.0 |